Deprotonation enthalpies of NC(=O)N(C(=O)O)c1ccccc1 (calculated, isolated molecules, 298.15 K, from a machine-learned potential, ±2 kJ/mol)

| ion formed | atom | deprotonation enthalpy (kJ/mol) |
| --- | --- | --- |
| NC(=O)N(C(=O)[O-])c1ccccc1 | O | 1373 |
| [NH-]C(=O)N(C(=O)O)c1ccccc1 | N | 1409 |